## Conformers of CC(=O)N[C@@H](O)C(=O)OCc1ccccc1, calculated (gas phase, atoms numbered as in the SMILES, hydrogens last, ±0.4 kJ/mol)

conformer	shape	energy above the lowest (kJ/mol)
1	C1-C2-N4-C5 -176°; C2-N4-C5-O6 59°; N4-C5-O6-H22 -62°; N4-C5-C7-O8 -3°; C5-C7-O9-C10 176°; hydrogen bond O6-H···O3 2.13 Å	0.00
2	C1-C2-N4-C5 -177°; C2-N4-C5-O6 60°; N4-C5-O6-H22 -63°; N4-C5-C7-O8 -9°; C5-C7-O9-C10 178°; hydrogen bond O6-H···O3 2.15 Å	0.72
3	C1-C2-N4-C5 171°; C2-N4-C5-O6 -80°; N4-C5-O6-H22 118°; N4-C5-C7-O8 -132°; C5-C7-O9-C10 -173°; hydrogen bond O6-H···O8 2.03 Å	1.10
4	C1-C2-N4-C5 -176°; C2-N4-C5-O6 127°; N4-C5-O6-H22 104°; N4-C5-C7-O8 -104°; C5-C7-O9-C10 -168°; hydrogen bond O6-H···O8 2.08 Å	5.03
5	C1-C2-N4-C5 -174°; C2-N4-C5-O6 128°; N4-C5-O6-H22 126°; N4-C5-C7-O8 -124°; C5-C7-O9-C10 174°; hydrogen bond O6-H···O8 2.03 Å	7.90